Computed enthalpies of isomers (gas phase, 298.15 K, ±2 kJ/mol):

**C9H17O2P**

isomer	enthalpy above the lowest of these (kJ/mol)
CP(C)(=O)[C@@H]1CCC[C@@H](C=O)C1	0
C=C[C@@H](CCO)O/C=C/P(C)C	300
C=CO[C@@H](/C=C\P(C)C)CCO	302

**C7H10N2O**

isomer	enthalpy above the lowest of these (kJ/mol)
N#CC1CCN(C=O)CC1	0
C#CN1CCN(C=O)CC1	211